# Reaction energies, calculated (isolated molecules, 298.15 K, ±3 kJ/mol)

reaction                                                                  type                                                   heat of reaction (kJ/mol)
C=C(C)C1CCC(c2ccc(F)cc2)C1 + Br -> CC(C)(Br)C1CCC(c2ccc(F)cc2)C1          addition of hydrogen bromide to the C=C bond           -87
C=C(C)C1CCC(c2ccc(F)cc2)C1 + ClCl -> C=C(C)C1CCC(c2ccc(F)c(Cl)c2)C1 + Cl  chlorination of the aromatic ring                      -113
C=C(C)C1CCC(c2ccc(F)cc2)C1 + O -> CC(CO)C1CCC(c2ccc(F)cc2)C1              addition of water to the C=C bond                      -26
C=C(C)C1CCC(c2ccc(F)cc2)C1 + O -> CC(C)(O)C1CCC(c2ccc(F)cc2)C1            addition of water to the C=C bond                      -56
CP(C)C=Cc1ccccc1 + C -> C=CP(C)C + Cc1ccccc1                              exchange of groups with methane                        33
CP(C)C=Cc1ccccc1 + ClCl -> CP(C)C=Cc1ccc(Cl)cc1 + Cl                      chlorination of the aromatic ring                      -123
CP(C)C=Cc1ccccc1 + [H][H] -> CP(C)CCc1ccccc1                              hydrogenation of the C=C bond                          -109
CP(C)C=Cc1ccccc1 + O -> CP(C)C(O)Cc1ccccc1                                addition of water to the C=C bond                      -26
CC(C)CCCC=O + CN -> CN=CCCCC(C)C + O                                      imine formation with methylamine                       -18
CC(C)CCCC=O + OO -> CC(C)CCCC(=O)O + O                                    oxidation of the C(=O)-H group with hydrogen peroxide  -372
CC(C)CCCC=O + C -> C=O + CCCCC(C)C                                        exchange of groups with methane                        46
CC(C)CCCC=O + ClCl -> CC(CCl)CCCC=O + Cl                                  chlorination of a saturated carbon                     -118
C[Si](C)(C)C(Cl)CCC(F)F + ClCl -> C[Si](C)(C)C(Cl)CCC(F)(F)Cl + Cl        chlorination of a saturated carbon                     -128
C[Si](C)(C)C(Cl)CCC(F)F + ClCl -> C[Si](C)(C)C(Cl)C(Cl)CC(F)F + Cl        chlorination of a saturated carbon                     -121
C[Si](C)(C)C(Cl)CCC(F)F + C -> CC(Cl)[Si](C)(C)C + CCC(F)F                exchange of groups with methane                        12
C[Si](C)(C)C(Cl)CCC(F)F -> C[Si](C)(C)C=CCC(F)F + Cl                      loss of hydrogen chloride                              61